# Acidities of C[Si](C)(C)C1CCC(CN)C(C(F)(F)F)C1, computed (isolated molecules, 298.15 K, ±3 kJ/mol)

ion formed: atom, deprotonation enthalpy (kJ/mol)
C[Si](C)(C)C1CCC(C[NH-])C(C(F)(F)F)C1: N, 1623.0